## Heats of reaction, calculated (gas phase, 298.15 K, ±0.8 kcal/mol)

reaction,type,reaction enthalpy (kcal/mol),ΔG (kcal/mol)
C=Cc1cccc2ccc(CO)cc12 + methane (C) ⇌ C=Cc1cccc2ccc(C)cc12 + methanol (CO),exchange of groups with methane,4.8,2.7
C=Cc1cccc2ccc(CO)cc12 + chlorine (ClCl) ⇌ C=Cc1cccc2ccc(C(O)Cl)cc12 + hydrogen chloride (Cl),chlorination of a saturated carbon,-32.9,-32.0